**Proton affinities (calculated, gas phase, 298.15 K, ±2 kJ/mol)**

**C=CCC(=NO)c1ccc(N)cc1**

ion formed	atom	proton affinity (kJ/mol)
C=CCC(=[NH+]O)c1ccc(N)cc1	N	939
C=CCC(=NO)c1ccc([NH3+])cc1	N	883
C=CCC(=N[OH2+])c1ccc(N)cc1	O	827

**C=CCC(=NO)c1ccc([N+](=O)[O-])cc1**

ion formed	atom	proton affinity (kJ/mol)
C=CCC(=[NH+]O)c1ccc([N+](=O)[O-])cc1	N	854
C=CCC(=N[OH2+])c1ccc([N+](=O)[O-])cc1	O	767

**C=CCC(=NO)c1ccccc1**

ion formed	atom	proton affinity (kJ/mol)
C=CCC(=[NH+]O)c1ccccc1	N	903
C=CCC(=N[OH2+])c1ccccc1	O	801

**C=CCC(=NO)c1ccco1**

ion formed	atom	proton affinity (kJ/mol)
C=CCC(=[NH+]O)c1ccco1	N	913
C=CCC(=N[OH2+])c1ccco1	O	800

**C=CCC(=NO)c1ccncc1**

ion formed	atom	proton affinity (kJ/mol)
C=CCC(=NO)c1cc[nH+]cc1	N	953
C=CCC(=[NH+]O)c1ccncc1	N	871
C=CCC(=N[OH2+])c1ccncc1	O	758

**C=CCC(Br)=NO**

ion formed	atom	proton affinity (kJ/mol)
C=CCC(Br)=[NH+]O	N	846
C=CCC(Br)=N[OH2+]	O	746

**C=CCC(CC)=NO**

ion formed	atom	proton affinity (kJ/mol)
C=CCC(CC)=[NH+]O	N	894
C=CCC(CC)=N[OH2+]	O	801

**C=CCC(Cc1ccccc1)=NO**

ion formed	atom	proton affinity (kJ/mol)
C=CCC(Cc1ccccc1)=[NH+]O	N	911
C=CCC(Cc1ccccc1)=N[OH2+]	O	809